# Reaction energies (calculated, isolated molecules, 298.15 K, from a machine-learned potential, ±0.7 kcal/mol)

reaction: heat of reaction (kcal/mol)
- C=C(C)CC=Cc1cccs1 + Br -> CC(C)(Br)CC=Cc1cccs1: -18.8
- C=C(C)CC=Cc1cccs1 + Br -> C=C(C)CC(Br)Cc1cccs1: -14.4
- C=C(C)CC=Cc1cccs1 + BrBr -> CC(Br)(CBr)CC=Cc1cccs1: -30.8
- C=C(C)CC=Cc1cccs1 + ClCl -> C=C(C)C(Cl)C=Cc1cccs1 + Cl: -29.3
- C=C(C)CC=Cc1cccs1 + ClCl -> C=C(C)CC=Cc1sccc1Cl + Cl: -28.4
- C=C(C)CC=Cc1cccs1 + [H][H] -> CC(C)CC=Cc1cccs1: -28.6
- C=C(C)CC=Cc1cccs1 + Cl -> C=C(C)CC(Cl)Cc1cccs1: -12.4
- C=C(C)CC=Cc1cccs1 + O[N+](=O)[O-] -> C=C(C)CC=Cc1ccc([N+](=O)[O-])s1 + O: -27.0